Reaction thermochemistry, calculated (gas phase, 298.15 K, ±0.7 kcal/mol):

reaction: ΔH (kcal/mol); Gibbs energy of reaction (kcal/mol)
C#Cc1cccc(C(=O)CN)c1 + C ⇌ C#Cc1cccc(C)c1 + NCC=O: 9.8; 6.9